Torsional energies (calculated, gas phase, the rest relaxed at each angle, atoms numbered as in the SMILES, hydrogens last, from a machine-learned potential, ±0.004 eV):

C=C(C)c1ccc(C)cc1

| C1-C2-C4-C5 angle (degrees) | energy (eV) |
| --- | --- |
| 0 | 0.011 |
| 30 | 0.000 |
| 60 | 0.042 |
| 90 | 0.090 |
| 120 | 0.042 |
| 150 | 0.000 |
| 180 | 0.011 |
| 210 | 0.000 |
| 240 | 0.042 |
| 270 | 0.090 |
| 300 | 0.042 |
| 330 | 0.000 |

CC(C)[C@@H]1C=CC2=CC=C[C@@H]21

| C1-C2-C4-C5 angle (degrees) | energy (eV) |
| --- | --- |
| 0 | 0.197 |
| 30 | 0.091 |
| 60 | 0.000 |
| 90 | 0.192 |
| 120 | 0.395 |
| 150 | 0.250 |
| 180 | 0.032 |
| 210 | 0.111 |
| 240 | 0.283 |
| 270 | 0.188 |
| 300 | 0.048 |
| 330 | 0.068 |

C#C[C@@H]1COC(=O)[C@@H]1[C@@H]1CO1

| C6-C8-C9-C10 angle (degrees) | energy (eV) |
| --- | --- |
| 0 | 0.115 |
| 30 | 0.022 |
| 60 | 0.103 |
| 90 | 0.246 |
| 120 | 0.120 |
| 150 | 0.008 |
| 180 | 0.011 |
| 210 | 0.016 |
| 240 | 0.025 |
| 270 | 0.058 |
| 300 | 0.087 |
| 330 | 0.181 |